Calculated conformers (isolated molecules, atoms numbered as in the SMILES, hydrogens last, from a machine-learned potential, ±0.004 eV)

**C[C@@]1(/C=C/[C@@H]2CCNC2)S[C@@H]1SCCO**

conformer: shape, relative energy (eV)
1: C1-C2-C3-C4 -3°; C3-C4-C5-C6 123°; S10-C11-S12-C13 180°; C11-S12-C13-C14 86°; S12-C13-C14-O15 -67°, 0.000
2: C1-C2-C3-C4 -83°; C3-C4-C5-C6 138°; S10-C11-S12-C13 -27°; C11-S12-C13-C14 -159°; S12-C13-C14-O15 166°; hydrogen bond O15-H···N8 1.96 Å, 0.084
3: C1-C2-C3-C4 -80°; C3-C4-C5-C6 -118°; S10-C11-S12-C13 88°; C11-S12-C13-C14 -63°; S12-C13-C14-O15 -54°, 0.095
4: C1-C2-C3-C4 145°; C3-C4-C5-C6 -116°; S10-C11-S12-C13 -150°; C11-S12-C13-C14 -65°; S12-C13-C14-O15 -58°, 0.101
5: C1-C2-C3-C4 -88°; C3-C4-C5-C6 126°; S10-C11-S12-C13 70°; C11-S12-C13-C14 69°; S12-C13-C14-O15 57°, 0.165

**C[C@@]1(/C=C/[C@H]2CCNC2)S[C@H]1SCCO**

1: C1-C2-C3-C4 -1°; C3-C4-C5-C6 120°; S10-C11-S12-C13 178°; C11-S12-C13-C14 -70°; S12-C13-C14-O15 -60°, 0.000
2: C1-C2-C3-C4 -113°; C3-C4-C5-C6 125°; S10-C11-S12-C13 -62°; C11-S12-C13-C14 -66°; S12-C13-C14-O15 -58°, 0.056
3: C1-C2-C3-C4 -117°; C3-C4-C5-C6 -13°; S10-C11-S12-C13 -64°; C11-S12-C13-C14 -66°; S12-C13-C14-O15 -58°, 0.057
4: C1-C2-C3-C4 132°; C3-C4-C5-C6 7°; S10-C11-S12-C13 -63°; C11-S12-C13-C14 -66°; S12-C13-C14-O15 -58°, 0.101
5: C1-C2-C3-C4 132°; C3-C4-C5-C6 12°; S10-C11-S12-C13 -71°; C11-S12-C13-C14 156°; S12-C13-C14-O15 -68°, 0.178